**Computed bonds broken and formed (gas phase, 298.15 K, bond dissociation enthalpies in kJ/mol, ±2 kJ/mol)**

NC(=O)C1CCN(C(=O)O)C1 + S → NS + O=CC1CCN(C(=O)O)C1; broken N-C in NC(=O)C1CCN(C(=O)O)C1 415.1, S-H in S 380.5; formed N-S in NS 278.6, C-H in O=CC1CCN(C(=O)O)C1 376.6; ΔH 795.6 - 655.2 = 140.4 kJ/mol